Enthalpies of isomers (calculated, gas phase, 298.15 K, from a machine-learned potential, ±0.013 eV):

CH2N4O3S:

isomer,ΔH relative to the lowest isomer listed (eV)
NS(=O)(=O)c1nnno1,0.000
NS(=O)(=O)c1nnon1,0.470

C12H18N2O2:

isomer,ΔH relative to the lowest isomer listed (eV)
c1nc(OC[C@@H]2C[C@H]3CCCC[C@@H]3O2)c[nH]1,0.000
c1nc(OC[C@@H]2C[C@@H]3CCCC[C@H]3O2)c[nH]1,0.003
c1nc(OC[C@@H]2C[C@H]3CCCC[C@H]3O2)c[nH]1,0.006
c1nc(OC[C@@H]2C[C@@H]3CCCC[C@@H]3O2)c[nH]1,0.014

C10H11NO:

isomer,ΔH relative to the lowest isomer listed (eV)
NC(=O)/C=C/Cc1ccccc1,0.000
NC(=O)/C=C\Cc1ccccc1,0.078

C18H28N4OS:

isomer,ΔH relative to the lowest isomer listed (eV)
CNc1ncnc(C[C@@H]2SCC[C@H]2C(=O)C2CCCCCCC2)n1,0.000
CNc1ncnc(C[C@@H]2SCC[C@@H]2C(=O)C2CCCCCCC2)n1,0.118

C6H12OSSi:

isomer,ΔH relative to the lowest isomer listed (eV)
C[Si](C)(C)CC(S)=C=O,0.000
CS[C@@H]1CC[C@H]([SiH3])C1=O,0.356
O=C(CC1CC1)SC[SiH3],1.089
C=C(C)CC(=S)OC[SiH3],1.485
C[S@@](=O)C1=CCC[C@H]1[SiH3],1.647
[SiH3]COC(=S)CC1CC1,1.866
C=C[C@@H]([SiH3])O/C=C/SC,2.291
C[S@@](=O)/C=C/[C@H]1C[C@@H]1[SiH3],2.500

C9H12O3S:

isomer,ΔH relative to the lowest isomer listed (eV)
C=C[C@@H](S/C=C\OC(C)=O)C(C)=O,0.000
C=C[C@@H](S/C=C/OC(C)=O)C(C)=O,0.022